Bond dissociation enthalpy by substituent, calculated (isolated molecules, 298.15 K, from a machine-learned potential, ±0.5 kcal/mol)

substituent: molecule; product; bond dissociation enthalpy (kcal/mol)
nitro: O=CN1CCC([N+](=O)[O-])CC1; O=CN1[CH]CC([N+](=O)[O-])CC1 + [H]; 94.0
methylsulfonyl: CS(=O)(=O)C1CCN(C=O)CC1; CS(=O)(=O)C1C[CH]N(C=O)CC1 + [H]; 93.5
chloro: O=CN1CCC(Cl)CC1; O=CN1[CH]CC(Cl)CC1 + [H]; 94.1
isopropyl: CC(C)C1CCN(C=O)CC1; CC(C)C1C[CH]N(C=O)CC1 + [H]; 93.2
fluoro: O=CN1CCC(F)CC1; O=CN1[CH]CC(F)CC1 + [H]; 94.0
cyano: N#CC1CCN(C=O)CC1; N#CC1C[CH]N(C=O)CC1 + [H]; 94.2
acetyl: CC(=O)C1CCN(C=O)CC1; CC(=O)C1C[CH]N(C=O)CC1 + [H]; 94.6
methoxycarbonyl: COC(=O)C1CCN(C=O)CC1; COC(=O)C1C[CH]N(C=O)CC1 + [H]; 93.5